Calculated tautomers (isolated molecules, 298.15 K, ±0.5 kcal/mol):

| tautomer A | tautomer B | ΔH (A to B) (kcal/mol) | ΔG (A to B) (kcal/mol) |
| --- | --- | --- | --- |
| C=C(O)Oc1ccc(N)o1 | CC(=O)Oc1ccc(N)o1 | -24.2 | -24.7 |
| C=C(O)OC1=CCC(=N)O1 | CC(=O)Oc1ccc(N)o1 | -26.8 | -27.7 |
| CC(=O)OC1=CCC(=N)O1 | CC(=O)Oc1ccc(N)o1 | -1.0 | -1.5 |
| CP(C)N=C(O)c1ccccn1 | CP(C)NC(=O)c1ccccn1 | -11.7 | -11.7 |